## Calculated interaction energies (isolated molecules, molecules kept rigid in the shapes that they have in contact, zero with the same shapes far apart, ±0.1 kcal/mol)

### C=CC(=C)CO and toluene, Cc1ccccc1, C···C

distance (Å): interaction energy (kcal/mol)
3.15: -1.9
3.35: -3.4
3.55: -3.8
3.75: -3.6
3.95: -3.1
4.25: -2.4
4.55: -1.8
5.05: -1.1
5.55: -0.6
6.55: -0.3
7.55: -0.1
9.55: 0.0

### C[C@@H]1CNC1=O and formaldehyde, C=O, H···O

1.62: -3.2
1.82: -7.2
2.02: -8.1
2.22: -7.6
2.42: -6.7
2.72: -5.2
3.02: -3.9
3.52: -2.5
4.02: -1.6
5.02: -0.8
6.02: -0.5
8.02: -0.2

### C[C@@H](F)C1CC1 and methanethiol, CS, C···S

3.46: -2.2
3.66: -3.6
3.86: -3.9
4.06: -3.7
4.26: -3.3
4.56: -2.6
4.86: -2.0
5.36: -1.3
5.86: -0.9
6.86: -0.4
7.86: -0.2
9.86: -0.1

### N#CCCS and formaldehyde, C=O, S···O

3.11: -2.8
3.31: -4.8
3.51: -5.2
3.71: -5.0
3.91: -4.4
4.21: -3.4
4.51: -2.6
5.01: -1.5
5.51: -0.9
6.51: -0.3
7.51: -0.1
9.51: 0.0

### formate, O=C[O-] and dimethyl sulfone, CS(C)(=O)=O, O···C

2.76: -21.5
2.96: -24.4
3.16: -25.1
3.36: -24.6
3.56: -23.5
3.86: -21.4
4.16: -19.1
4.66: -15.5
5.16: -12.7
6.16: -8.7
7.16: -6.3
9.16: -3.5

### Br/C=C/[C@@H]1CO1 and tetrahydrofuran, C1CCOC1, Br···C

3.59: -2.3
3.79: -5.0
3.99: -5.6
4.19: -5.2
4.39: -4.5
4.69: -3.4
4.99: -2.5
5.49: -1.4
5.99: -0.8
6.99: -0.3
7.99: -0.1
9.99: 0.0